Calculated enthalpies of isomers (gas phase, 298.15 K)

C5H7NO3 (±0.19 kcal/mol)

isomer,ΔH relative to the lowest isomer listed (kcal/mol)
O=C[C@@H]1CC[C@@H]1[N+](=O)[O-],1.5
O=C[C@@H]1CC[C@H]1[N+](=O)[O-],0.0

C12H22N2O3Si (±0.8 kcal/mol)

isomer,ΔH relative to the lowest isomer listed (kcal/mol)
C#C[C@@]1([Si](C)(C)CCO)CCNC[C@H]([N+](=O)[O-])C1,115.6
CC(=O)[C@@H]1[C@@H]2CCC[C@@H]2N([Si](C)(C)C)[C@H]1[N+](=O)[O-],45.4
CCc1c(OC)c[nH]c1[Si](C)(C)CCOC(N)=O,0.0

C3H6ClNO2 (±0.3 kcal/mol)

isomer,ΔH relative to the lowest isomer listed (kcal/mol)
CC(=O)ONCCl,37.5
NCOC(=O)CCl,8.9
NC(=O)[C@@H](Cl)CO,0.0

C13H22N2O2 (±0.7 kcal/mol)

isomer,ΔH relative to the lowest isomer listed (kcal/mol)
NC(=O)C1CCN(/C=C/[C@@H]2CCCCO2)CC1,19.5
O=C(NC1CCCC1)N[C@@H]1CC[C@H]2OCC[C@@H]12,0.0

C10H13N5O4S (±0.3 kcal/mol)

isomer,ΔH relative to the lowest isomer listed (kcal/mol)
NN[C@@]12CSCC[C@@H]1c1cnnc([N+](=O)[O-])c1[C@H](O)O2,2.7
NN[C@@]12CSCC[C@H]1c1cnnc([N+](=O)[O-])c1[C@H](O)O2,1.9
NN[C@@]12CSCC[C@@H]1c1cnnc([N+](=O)[O-])c1[C@@H](O)O2,0.5
NN[C@@]12CSCC[C@H]1c1cnnc([N+](=O)[O-])c1[C@@H](O)O2,0.0

C9H8N2OS (±0.6 kcal/mol)

isomer,ΔH relative to the lowest isomer listed (kcal/mol)
N#CC[C@@H]1NC(=O)[C@@H]1c1cccs1,22.3
N#CCCC(=O)/N=C/c1cccs1,21.6
CSc1ncnc2cc(O)ccc12,0.0

C6H10FNO (±0.19 kcal/mol)

isomer,ΔH relative to the lowest isomer listed (kcal/mol)
NCC/C=C\C(=O)CF,1.6
NCC/C=C/C(=O)CF,0.0

C11H13F4N (±0.7 kcal/mol)

isomer,ΔH relative to the lowest isomer listed (kcal/mol)
CN(C)[C@@H](F)Cc1ccc(C(F)(F)F)cc1,3.2
NC[C@@H](CCF)c1ccc(C(F)(F)F)cc1,0.0